## Calculated bond strengths (gas phase, 298.15 K, some bonds left out, from a machine-learned potential, ±2 kJ/mol)

### CS(=O)C=Cc1cccc(N)c1

| bond | radicals formed | bond dissociation enthalpy (kJ/mol) |
| --- | --- | --- |
| C-S | methyl radical, [CH3] + Nc1cccc(C=C[S]=O)c1 | 207.6 |
| C-S | C[S]=O + [CH]=Cc1cccc(N)c1 | 273.3 |
| C-C | [CH]=CS(C)=O + Nc1c[c]ccc1 | 488.4 |
| C-N | CS(=O)C=Cc1c[c]ccc1 + amino radical, [NH2] | 436.8 |
| C-H | [CH2]S(=O)C=Cc1cccc(N)c1 + hydrogen atom, [H] | 427.8 |
| C-H | CS(=O)[C]=Cc1cccc(N)c1 + hydrogen atom, [H] | 455.5 |
| C-H | CS(=O)C=[C]c1cccc(N)c1 + hydrogen atom, [H] | 435.0 |
| C-H | CS(=O)C=Cc1[c]ccc(N)c1 + hydrogen atom, [H] | 473.3 |
| C-H | CS(=O)C=Cc1c[c]cc(N)c1 + hydrogen atom, [H] | 470.9 |
| C-H | CS(=O)C=Cc1cc[c]c(N)c1 + hydrogen atom, [H] | 475.2 |
| N-H | CS(=O)C=Cc1cccc([NH])c1 + hydrogen atom, [H] | 382.7 |
| C-H | CS(=O)C=Cc1[c]c(N)ccc1 + hydrogen atom, [H] | 472.7 |

### C=CCC(=O)c1cccc(C(=O)OC)c1

| bond | radicals formed | bond dissociation enthalpy (kJ/mol) |
| --- | --- | --- |
| C-C | vinyl radical, [CH]=C + [CH2]C(=O)c1cccc(C(=O)OC)c1 | 393.9 |
| C-C | allyl radical, [CH2]C=C + COC(=O)c1cccc([C]=O)c1 | 290.5 |
| C-C | C=CC[C]=O + COC(=O)c1c[c]ccc1 | 409.6 |
| C-C | C=CCC(=O)c1c[c]ccc1 + CO[C]=O | 450.7 |
| C-O | C=CCC(=O)c1cccc([C]=O)c1 + methoxy radical, C[O] | 422.9 |
| C-O | C=CCC(=O)c1cccc(C([O])=O)c1 + methyl radical, [CH3] | 368.9 |
| C-H | [CH]=CCC(=O)c1cccc(C(=O)OC)c1 + hydrogen atom, [H] | 467.3 |
| C-H | C=[C]CC(=O)c1cccc(C(=O)OC)c1 + hydrogen atom, [H] | 451.8 |
| C-H | C=C[CH]C(=O)c1cccc(C(=O)OC)c1 + hydrogen atom, [H] | 336.3 |
| C-H | C=CCC(=O)c1[c]ccc(C(=O)OC)c1 + hydrogen atom, [H] | 469.9 |
| C-H | C=CCC(=O)c1c[c]cc(C(=O)OC)c1 + hydrogen atom, [H] | 472.8 |
| C-H | C=CCC(=O)c1cc[c]c(C(=O)OC)c1 + hydrogen atom, [H] | 476.4 |
| C-H | [CH2]OC(=O)c1cccc(C(=O)CC=C)c1 + hydrogen atom, [H] | 415.5 |
| C-H | C=CCC(=O)c1[c]c(C(=O)OC)ccc1 + hydrogen atom, [H] | 471.1 |

### CC(=O)c1c(C)cccc1[N+](=O)[O-]

| bond | radicals formed | bond dissociation enthalpy (kJ/mol) |
| --- | --- | --- |
| C-C | acetyl radical, C[C]=O + Cc1[c]c([N+](=O)[O-])ccc1 | 394.1 |
| C-C | CC(=O)c1[c]cccc1[N+](=O)[O-] + methyl radical, [CH3] | 437.7 |
| C-H | [CH2]C(=O)c1c(C)cccc1[N+](=O)[O-] + hydrogen atom, [H] | 403.8 |
| C-H | [CH2]c1cccc([N+](=O)[O-])c1C(C)=O + hydrogen atom, [H] | 379.7 |
| C-H | CC(=O)c1c(C)[c]ccc1[N+](=O)[O-] + hydrogen atom, [H] | 473.1 |
| C-H | CC(=O)c1c(C)c[c]cc1[N+](=O)[O-] + hydrogen atom, [H] | 475.2 |
| C-H | CC(=O)c1c([N+](=O)[O-])[c]ccc1C + hydrogen atom, [H] | 483.3 |
| C-N | CC(=O)c1[c]cccc1C + O=[N+][O-] | 284.3 |